Isomers, calculated (gas phase, 298.15 K)

**C10H11F3OSi (±0.011 eV)**

isomer,ΔH relative to the lowest isomer listed (eV)
O/C(=C/c1ccc(C(F)(F)F)cc1)C[SiH3],0.075
O/C(=C\c1ccc(C(F)(F)F)cc1)C[SiH3],0.000

**C11H16FNO (±0.03 eV)**

isomer,ΔH relative to the lowest isomer listed (eV)
COC[C@H](CN)Cc1ccc(F)cc1,0.855
COc1ccc(C[C@H](CN)CF)cc1,0.777
CC(C)C[C@](N)(O)c1ccc(F)cc1,0.000

**C7H11N (±0.008 eV)**

isomer,ΔH relative to the lowest isomer listed (eV)
CC#C[C@H]1N[C@H]1CC,0.022
CC#C[C@H]1N[C@@H]1CC,0.000

**C14H16O (±0.011 eV)**

isomer,ΔH relative to the lowest isomer listed (eV)
O=C(/C=C\C1CCC1)Cc1ccccc1,0.091
O=C(/C=C/C1CCC1)Cc1ccccc1,0.000

**C11H8ClF3O (±0.011 eV)**

isomer,ΔH relative to the lowest isomer listed (eV)
O=C[C@H](/C=C\c1ccc(Cl)cc1)C(F)(F)F,0.032
O=C[C@H](/C=C/c1ccc(Cl)cc1)C(F)(F)F,0.000

**C9H7NO2 (±0.02 eV)**

isomer,ΔH relative to the lowest isomer listed (eV)
CC#Cc1ccc([N+](=O)[O-])cc1,3.880
O/N=C/c1cccc2cocc12,2.136
C=CC(=O)C(=O)c1ccncc1,1.052
N#CCOc1cccc(C=O)c1,0.872
N#CCOC(=O)c1ccccc1,0.003
Nc1cc2ccc(C=O)cc2o1,0.000